**Computed bond lengths and angles (gas phase, atoms numbered as in the SMILES, hydrogens last)**

**CC(=O)[C@@]1(N(C)COC(=O)[C@H]2CC[C@@](O)(N(C)C)CC2)CN1**

bond	length (Å)
C1-C2	1.506
C2=O3	1.208
C2-C4	1.516
C4-N5	1.431
N5-C6	1.458
N5-C7	1.413
C7-O8	1.464
O8-C9	1.352
C9=O10	1.205
C9-C11	1.509
C11-C12	1.536
C12-C13	1.523
C13-C14	1.525
C14-O15	1.431
C14-N16	1.458
N16-C17	1.458
N16-C18	1.455
C14-C19	1.529
C19-C20	1.523
C4-C21	1.488
C21-N22	1.464
N22-C4	1.480
C20-C11	1.525

angle	value (degrees)
C1-C2-O3	122.1
C1-C2-C4	117.5
O3-C2-C4	120.3
C2-C4-N5	115.0
C2-C4-C21	114.7
C2-C4-N22	113.5
N5-C4-C21	122.5
N5-C4-N22	120.5
C21-C4-N22	59.1
C4-N5-C6	112.8
C4-N5-C7	118.7
C6-N5-C7	114.9
N5-C7-O8	113.6
C7-O8-C9	117.0

**CC(=O)[C@@]1(N(C)COC(=O)[C@H]2CC[C@](O)(N(C)C)CC2)CN1**

bond	length (Å)
C1-C2	1.500
C2=O3	1.214
C2-C4	1.511
C4-N5	1.437
N5-C6	1.455
N5-C7	1.443
C7-O8	1.429
O8-C9	1.352
C9=O10	1.203
C9-C11	1.505
C11-C12	1.522
C12-C13	1.523
C13-C14	1.530
C14-O15	1.420
C14-N16	1.466
N16-C17	1.458
N16-C18	1.453
C14-C19	1.529
C19-C20	1.526
C4-C21	1.488
C21-N22	1.460
N22-C4	1.462
C20-C11	1.534

angle	value (degrees)
C1-C2-O3	122.6
C1-C2-C4	117.8
O3-C2-C4	119.5
C2-C4-N5	115.3
C2-C4-C21	113.1
C2-C4-N22	115.4
N5-C4-C21	123.7
N5-C4-N22	118.5
C21-C4-N22	59.3
C4-N5-C6	115.5
C4-N5-C7	110.3
C6-N5-C7	109.7
N5-C7-O8	106.2
C7-O8-C9	115.0

**CC(=O)[C@@]1(N)C[C@@](Br)(C[Si](C)(C)C)[C@H]1Cc1cc([N+](=O)[O-])n[nH]1**

bond	length (Å)
C1-C2	1.506
C2=O3	1.217
C2-C4	1.527
C4-N5	1.459
C4-C6	1.547
C6-C7	1.540
C7-Br8	1.958
C7-C9	1.518
C9-Si10	1.901
Si10-C11	1.869
Si10-C12	1.870
Si10-C13	1.864
C7-C14	1.545
C14-C15	1.519
C15-C16	1.493
C16:C17	1.379
C17:C18	1.403
C18-N19	1.446
N19=O20	1.217
N19-O21	1.226
C18:N22	1.322
N22:N23	1.336
C14-C4	1.557
N23:C16	1.357

angle	value (degrees)
C1-C2-O3	120.5
C1-C2-C4	117.9
O3-C2-C4	121.4
C2-C4-N5	108.4
C2-C4-C6	114.8
C2-C4-C14	117.1
N5-C4-C6	114.3
N5-C4-C14	113.7
C6-C4-C14	87.5
C4-C6-C7	88.5
C6-C7-Br8	115.0
C6-C7-C9	114.8
C6-C7-C14	88.2
Br8-C7-C9	109.5